# Tautomeric equilibria, computed (isolated molecules, 298.15 K, machine-learned potential, ±0.4 kcal/mol)

{"tautomer_a": "CC(=O)CC1C=CC=C1", "tautomer_b": "CC(O)=CC1C=CC=C1", "delta_h_a_to_b_kcal_per_mol": 9.8, "delta_g_a_to_b_kcal_per_mol": 10.4}
{"tautomer_a": "CC(=O)CC1C=CC=C1", "tautomer_b": "C=C(O)CC1C=CC=C1", "delta_h_a_to_b_kcal_per_mol": 12.0, "delta_g_a_to_b_kcal_per_mol": 12.6}
{"tautomer_a": "CC(=O)NC1C=CC=C1", "tautomer_b": "C=C(O)NC1C=CC=C1", "delta_h_a_to_b_kcal_per_mol": 24.6, "delta_g_a_to_b_kcal_per_mol": 25.6}
{"tautomer_a": "CC(=O)NC1C=CC=C1", "tautomer_b": "CC(O)=NC1C=CC=C1", "delta_h_a_to_b_kcal_per_mol": 12.9, "delta_g_a_to_b_kcal_per_mol": 13.8}